Computed conformers (gas phase, atoms numbered as in the SMILES, hydrogens last, from a machine-learned potential, ±0.1 kcal/mol):

O=C(CNc1ccccc1F)N[C@]1([N+](=O)[O-])CCS[C@H](/C=N\O)C1:

conformer: shape | relative energy (kcal/mol)
1: O1-C2-C3-N4 20°; C2-C3-N4-C5 -163°; C3-N4-C5-C6 -20°; O1-C2-N12-C13 14°; C2-N12-C13-N14 54°; N12 on C13 equatorial; N14 on C13 axial; C21 on C20 equatorial | 0.00
2: O1-C2-C3-N4 30°; C2-C3-N4-C5 62°; C3-N4-C5-C6 20°; O1-C2-N12-C13 13°; C2-N12-C13-N14 54°; N12 on C13 equatorial; N14 on C13 axial; C21 on C20 equatorial | 0.49
3: O1-C2-C3-N4 156°; C2-C3-N4-C5 -78°; C3-N4-C5-C6 18°; O1-C2-N12-C13 -13°; C2-N12-C13-N14 -175°; N12 on C13 equatorial; N14 on C13 axial; C21 on C20 equatorial | 0.94
4: O1-C2-C3-N4 -155°; C2-C3-N4-C5 80°; C3-N4-C5-C6 -19°; O1-C2-N12-C13 11°; C2-N12-C13-N14 176°; N12 on C13 equatorial; N14 on C13 axial; C21 on C20 equatorial | 1.53

O=C(CNc1ccccc1F)N[C@]1([N+](=O)[O-])CCS[C@@H](/C=N/O)C1:

1: O1-C2-C3-N4 170°; C2-C3-N4-C5 -90°; C3-N4-C5-C6 28°; O1-C2-N12-C13 -9°; C2-N12-C13-N14 -56°; N12 on C13 axial; N14 on C13 equatorial; C21 on C20 equatorial | 0.00
2: O1-C2-C3-N4 -122°; C2-C3-N4-C5 -73°; C3-N4-C5-C6 -37°; O1-C2-N12-C13 -1°; C2-N12-C13-N14 -61°; N12 on C13 axial; N14 on C13 equatorial; C21 on C20 equatorial | 2.54
3: O1-C2-C3-N4 -158°; C2-C3-N4-C5 77°; C3-N4-C5-C6 -11°; O1-C2-N12-C13 -3°; C2-N12-C13-N14 -60° | 3.20
4: O1-C2-C3-N4 17°; C2-C3-N4-C5 62°; C3-N4-C5-C6 16°; O1-C2-N12-C13 -14°; C2-N12-C13-N14 -61°; N12 on C13 axial; N14 on C13 equatorial; C21 on C20 equatorial | 4.45
5: O1-C2-C3-N4 158°; C2-C3-N4-C5 -76°; C3-N4-C5-C6 18°; O1-C2-N12-C13 -13°; C2-N12-C13-N14 173°; N12 on C13 axial; N14 on C13 equatorial; C21 on C20 equatorial | 4.83